**Geometry (calculated, isolated molecules, Å, at the energy minimum)**

26
C9H15NO
H -3.2564 0.4534 3.1010
H 0.6037 -1.7226 1.1477
H 3.1968 -0.2217 0.5259
C -2.4761 0.4680 2.3576
H 1.3270 -1.6049 -3.3618
H 2.9086 -2.0484 0.4905
N 0.8734 -1.8495 -2.4908
H 0.3686 2.2578 -1.0327
H 1.5574 -1.6977 -1.7592
H -1.1606 -0.0656 0.2254
C -0.2698 -0.9620 -2.2584
H -2.6883 2.5461 2.0681
C 1.2534 -0.8602 1.0285
C 0.6403 0.4760 1.2982
H 0.5378 0.9412 -2.9964
C -0.5016 0.7985 0.3245
O -1.2650 1.9007 0.8226
H 0.2310 0.4922 2.3101
C 2.5186 -1.0544 0.6586
H -0.9538 -1.0796 -3.0999
C -2.1770 1.6367 1.7862
C 0.0159 1.2328 -1.0099
C 0.1056 0.4842 -2.1115
H -0.7957 -1.3208 -1.3758
H 1.3928 1.2629 1.2305
H -1.9865 -0.4630 2.1212
SMILES: C=CC[C@H](/C=C\CN)OC=C

32
C14H16O2
C 1.7474 -1.4394 1.6634
H -3.5144 -0.6408 0.6328
C -0.1560 2.3844 -2.2274
C 0.5799 -2.1685 1.8584
C 3.0132 -3.0968 2.8498
C -1.4079 4.1776 -3.4333
H -1.5626 2.1500 -0.6226
H -2.1745 4.4960 -4.1246
H -2.2939 0.7278 0.8971
H 3.9591 -3.4515 3.2337
H 1.8980 -4.7862 3.5747
H -0.2585 -3.9496 2.6968
H -0.8163 4.9492 -2.9574
H -2.7091 -1.0355 -1.6046
H -0.3679 -1.7939 1.4977
O 1.7699 -0.2291 1.0159
H -1.8002 2.1365 -3.6717
H 0.4059 -0.8488 -0.4287
C 1.8558 -3.8481 3.0409
C -1.1930 2.8875 -3.1808
O -1.3248 0.4079 -1.6828
C 0.6470 -3.3791 2.5450
C 0.7543 0.0100 0.1303
H 3.8516 -1.3001 1.9957
C 0.2745 1.2346 -0.0480
H 0.5602 1.7376 -2.7396
H 0.4006 3.2216 -1.8032
C -0.7557 1.5701 -1.0837
C -2.2886 -0.2505 -0.9920
C -2.7131 -0.0279 0.2524
C 2.9648 -1.8946 2.1603
H 0.6543 2.0497 0.5553
SMILES: C=CC[C@H](/C=C/Oc1ccccc1)OC=C

32
C14H16O2
H -2.7370 -0.2092 3.9789
H 0.9977 0.0818 -2.7478
H -0.5121 3.3479 -0.4386
H 2.1647 -3.2742 1.0597
C 1.5749 -2.3875 0.8750
C -1.4758 -1.7992 3.4148
C 1.5170 3.4127 -3.1677
C -0.6327 -1.5240 1.0627
H -1.2453 -0.3816 -2.1915
H -2.2168 -2.8045 1.6786
H 3.1625 -1.3071 0.1008
C -1.0326 -1.4685 -0.3773
H 2.0453 4.1041 -3.8076
H -1.7165 -0.9496 5.3293
H -0.1735 -0.5826 1.3696
C 0.7651 3.8852 -2.0948
C -0.9444 -0.3915 -1.1515
H 0.7062 4.9467 -1.9006
O 0.2951 -2.5938 1.2726
H -0.7387 -2.5203 3.7466
C 0.9147 1.1468 -2.5835
C 0.1560 1.6370 -1.5276
C 2.1106 -1.2903 0.3375
O -0.5157 0.8116 -0.6557
H -2.6033 -1.0849 1.7522
C 0.0807 3.0018 -1.2727
C -1.8276 -1.8228 1.9606
C 1.5897 2.0466 -3.4049
H 1.5565 -0.3883 0.1330
H 2.1816 1.6697 -4.2268
C -2.0020 -0.9416 4.2876
H -1.4440 -2.3703 -0.8108
SMILES: C=CC[C@H](/C=C\Oc1ccccc1)OC=C

35
C15H18O2
C 0.0216 2.0957 1.3677
C -0.0274 -1.0484 -0.9340
H -1.2050 -4.1544 -0.2142
H -0.3554 -6.0990 -1.0505
C -1.8759 3.1914 -0.4573
H -0.8213 -6.7524 -2.6355
O -0.2702 -4.8247 -2.6865
H -1.0370 -1.9287 0.7478
H -0.9104 2.4486 1.8268
H 0.7584 -2.7874 -3.7649
H -0.5423 -0.0061 1.5874
H 3.2434 3.8819 2.6148
H -0.1881 4.3156 -1.0514
C 2.3420 4.2070 3.1170
C 0.1113 0.3072 -0.3928
C -0.6280 -2.0975 -0.2389
H -2.2934 2.3892 0.1298
C -0.7296 -3.3724 -0.7857
C 1.1305 2.1351 2.4169
H -1.9281 -5.6677 -1.7667
C -0.5882 3.5345 -0.4208
C -0.2235 -3.6189 -2.0608
H -2.5277 3.7282 -1.1272
C 0.3746 -2.5821 -2.7761
H 0.9140 1.3555 3.1522
H 2.0720 1.8749 1.9310
H 0.3483 3.8194 3.6050
O 0.3972 3.0154 0.3527
C -0.8813 -5.8879 -1.9831
H 2.3721 5.1564 3.6313
C -0.1742 0.7005 0.8509
C 0.4647 -1.3201 -2.2169
H 0.9298 -0.5223 -2.7814
C 1.2393 3.4618 3.0987
H 0.4876 1.0516 -1.0856
SMILES: C=CC[C@H](/C=C/c1ccc(OC)cc1)OC=C

21
C8H11BrO
H 0.0635 2.0592 1.6085
H 1.2643 -1.8079 3.1604
C -0.5014 0.0181 1.1143
C 1.6001 0.4411 -2.0566
H 1.9319 0.8477 -1.1108
H 2.3370 -0.0425 -2.6809
Br -2.4152 -0.1740 1.6587
H 0.1819 -3.6996 2.1164
C 0.5170 -1.6796 2.3931
C -0.3437 1.9330 -0.4575
H -0.8751 -2.5983 1.0710
O 0.3369 -0.3462 2.1501
H -1.3431 1.8270 -2.3252
C -0.0986 -2.7044 1.8107
C 0.3296 0.5273 -2.4471
H -1.5032 0.3829 -1.3737
H -0.4094 -0.6572 0.2678
C -0.2406 1.4381 0.7767
H 0.0422 0.1027 -3.4024
C -0.7895 1.1595 -1.6617
H -0.0846 2.9729 -0.6118
SMILES: C=CC/C=C\[C@H](Br)OC=C